Computed vibrations (isolated molecules, harmonic)

CC(C)(C)N(CC(=O)[C@]1(C#N)C[C@H](Br)C[C@H](CC=O)N1)C(F)(F)F, C15H21BrF3N3O2:

Harmonic vibrations (cm^-1): 21, 36, 55, 68, 75, 82, 92, 94, 95, 109, 117, 123, 140, 178, 192, 200, 211, 220, 234, 245, 285, 293, 313, 331, 340, 344, 355, 360, 374, 404, 405, 415, 438, 443, 469, 498, 512, 520, 564, 586, 596, 645, 655, 672, 693, 718, 754, 791, 802, 833, 866, 888, 903, 928, 936, 944, 952, 967, 972, 996, 1006, 1020, 1047, 1060, 1071, 1113, 1115, 1134, 1147, 1163, 1169, 1179, 1214, 1219, 1235, 1241, 1252, 1260, 1266, 1276, 1294, 1309, 1323, 1330, 1333, 1372, 1389, 1396, 1398, 1408, 1413, 1417, 1425, 1441, 1442, 1471, 1477, 1486, 1492, 1497, 1501, 1509, 1517, 1523, 1532, 1774, 1779, 2271, 2936, 2970, 3021, 3043, 3047, 3050, 3053, 3058, 3065, 3066, 3095, 3110, 3117, 3123, 3130, 3132, 3146, 3147, 3151, 3154, 3484
Zero-point energy: 9.742 eV
Entropy at 298.15 K (vibrations below 60 cm^-1 counted as 60): 700.1 J/(mol K)
Rotational constants (GHz): 0.350, 0.117, 0.106

CC(C)(C)N(CC(=O)[C@]1(C#N)C[C@H](Br)C[C@@H](CC=O)N1)C(F)(F)F, C15H21BrF3N3O2:

Harmonic vibrations (cm^-1): 16, 18, 36, 47, 59, 62, 77, 78, 82, 97, 110, 120, 134, 171, 193, 204, 213, 222, 245, 249, 257, 286, 303, 311, 324, 345, 353, 365, 393, 401, 408, 425, 432, 476, 492, 500, 507, 551, 572, 584, 617, 621, 645, 677, 679, 725, 743, 754, 795, 820, 833, 864, 886, 920, 925, 935, 951, 960, 972, 978, 1002, 1026, 1039, 1058, 1061, 1070, 1082, 1112, 1134, 1147, 1154, 1182, 1186, 1227, 1229, 1244, 1245, 1262, 1269, 1274, 1286, 1310, 1320, 1335, 1363, 1379, 1381, 1396, 1404, 1411, 1418, 1420, 1424, 1440, 1465, 1467, 1476, 1490, 1493, 1496, 1499, 1500, 1516, 1521, 1531, 1783, 1807, 2279, 2942, 3027, 3041, 3042, 3045, 3046, 3052, 3057, 3086, 3089, 3101, 3106, 3113, 3115, 3117, 3124, 3132, 3133, 3138, 3150, 3536
Zero-point energy: 9.722 eV
Entropy at 298.15 K (vibrations below 60 cm^-1 counted as 60): 714.3 J/(mol K)
Rotational constants (GHz): 0.261, 0.116, 0.090

C1=CC(C2CC2)C=CO1, C8H10O:

Harmonic vibrations (cm^-1): 67, 80, 168, 270, 306, 382, 494, 514, 608, 647, 748, 775, 782, 833, 876, 900, 927, 938, 944, 951, 996, 1031, 1046, 1052, 1075, 1125, 1141, 1174, 1202, 1222, 1237, 1298, 1305, 1343, 1398, 1413, 1448, 1473, 1515, 1678, 1738, 2971, 3140, 3144, 3162, 3192, 3192, 3227, 3232, 3235, 3240
Zero-point energy: 4.392 eV
Entropy at 298.15 K (vibrations below 60 cm^-1 counted as 60): 369.4 J/(mol K)
Rotational constants (GHz): 4.161, 1.082, 0.908

S[C@H]1O[C@H]1C1CC1, C5H8OS:

Harmonic vibrations (cm^-1): 85, 142, 204, 254, 289, 370, 514, 584, 665, 758, 800, 837, 852, 903, 928, 980, 1018, 1060, 1081, 1096, 1128, 1138, 1172, 1211, 1225, 1282, 1362, 1402, 1466, 1470, 1516, 2725, 3111, 3145, 3149, 3151, 3164, 3239, 3251
Zero-point energy: 3.269 eV
Entropy at 298.15 K (vibrations below 60 cm^-1 counted as 60): 352.9 J/(mol K)
Rotational constants (GHz): 4.202, 1.566, 1.313